Enthalpies of homolysis of COC(=O)c1cc(SC)ccn1, computed (isolated molecules, 298.15 K, ±0.02 eV)

| bond | radicals formed | enthalpy of homolysis (eV) |
| --- | --- | --- |
| C-O | [CH3] (methyl radical) + CSc1ccnc(C([O])=O)c1 | 3.795 |
| C-O | C[O] (methoxy radical) + CSc1ccnc([C]=O)c1 | 4.358 |
| C-C | CO[C]=O + CSc1c[c]ncc1 | 4.346 |
| C-S | COC(=O)c1c[c]ccn1 + C[S] | 3.794 |
| C-S | COC(=O)c1cc([S])ccn1 + [CH3] (methyl radical) | 3.139 |
| C-H | [CH2]OC(=O)c1cc(SC)ccn1 + [H] (hydrogen atom) | 4.297 |
| C-H | COC(=O)c1[c]c(SC)ccn1 + [H] (hydrogen atom) | 4.952 |
| C-H | [CH2]Sc1ccnc(C(=O)OC)c1 + [H] (hydrogen atom) | 4.130 |
| C-H | COC(=O)c1cc(SC)[c]cn1 + [H] (hydrogen atom) | 4.922 |
| C-H | COC(=O)c1cc(SC)c[c]n1 + [H] (hydrogen atom) | 4.666 |